Isomers, calculated (gas phase, 298.15 K):

C7H13ClO3 (±0.5 kcal/mol)

isomer: enthalpy above the lowest of these (kcal/mol)
CC(C)(C)COC(=O)[C@@H](O)Cl: 0.0
C[C@@H](CCCl)OC(=O)CCO: 0.1
CC(C)COC(=O)OCCCl: 0.5
C[C@@H](CCO)OC(=O)CCCl: 2.7
CC(C)(C)[C@@H](O)C(=O)OCCl: 3.1
COC(=O)[C@@H](Cl)CCCCO: 9.2
COCC[C@@H](CCl)OC(C)=O: 12.2
COCCC(=O)O[C@@H](C)CCl: 12.9
O=C(CCCO)C[C@@H](O)CCl: 12.9
COC[C@@H](Cl)CCOC(C)=O: 13.6
COCCC(=O)C[C@@H](O)CCl: 22.4
COC(CCCl)(OC)C(C)=O: 29.4

C12H11N3O2S2 (±0.8 kcal/mol)

CSc1cncnc1CSc1cccc([N+](=O)[O-])c1: 0.0
CSc1ccccc1C#Cn1ccc(S(N)(=O)=O)n1: 1.0
C#Cc1cc(S(=O)(=O)c2cccs2)cc(N)c1NN: 4.5

C6H9BO6 (±0.2 kcal/mol)

O=C(O)C/C(O)=C/C(=O)CB(O)O: 0.0
O=C(O)C/C(O)=C\C(=O)CB(O)O: 8.9

C11H19NO (±0.2 kcal/mol)

CC(=O)N[C@@]12CCCC[C@@H]1CCC2: 0.0
CC(=O)N[C@@]12CCCC[C@H]1CCC2: 0.6